**Computed enthalpies of isomers (isolated molecules, 298.15 K)**

C10H11NOS (±0.2 kcal/mol)

| isomer | enthalpy above the lowest of these (kcal/mol) |
| --- | --- |
| C=C(S)CO/C=C/c1ccncc1 | 0.7 |
| C=C(S)CO/C=C\c1ccncc1 | 0.0 |

C17H15N5O2 (±0.3 kcal/mol)

| isomer | enthalpy above the lowest of these (kcal/mol) |
| --- | --- |
| O=C(C[C@@H](c1ncccn1)[C@H]1CCO1)c1ccc2nncnc2c1 | 1.3 |
| O=C(C[C@@H](c1ncccn1)[C@@H]1CCO1)c1ccc2nncnc2c1 | 0.0 |

C2H3NO3 (±0.3 kcal/mol)

| isomer | enthalpy above the lowest of these (kcal/mol) |
| --- | --- |
| C=CO[N+](=O)[O-] | 131.1 |
| O=[N+]([O-])[C@@H]1CO1 | 118.5 |
| NC(=O)/C=[O+]\[O-] | 113.5 |
| O=CC[N+](=O)[O-] | 97.4 |
| O=CCON=O | 97.3 |
| O=[N+]([O-])/C=C\O | 95.4 |
| CC(=O)[N+](=O)[O-] | 89.5 |
| O=C(O)/C=N/O | 53.6 |
| O=CNC(=O)O | 0.2 |
| NC(=O)C(=O)O | 0.0 |

C4H2N4O (±0.4 kcal/mol)

| isomer | enthalpy above the lowest of these (kcal/mol) |
| --- | --- |
| c1ncc2nonc2n1 | 21.6 |
| c1nc2cnnnc2o1 | 4.1 |
| c1cnc2onnc2n1 | 0.0 |

C11H13ClO (±0.2 kcal/mol)

| isomer | enthalpy above the lowest of these (kcal/mol) |
| --- | --- |
| CO[C@@H]1CC[C@@H]1c1ccc(Cl)cc1 | 2.2 |
| CO[C@@H]1CC[C@H]1c1ccc(Cl)cc1 | 0.0 |

C10H16F3NO3 (±0.7 kcal/mol)

| isomer | enthalpy above the lowest of these (kcal/mol) |
| --- | --- |
| CC(C)(COC(F)(F)F)[C@@H]1CCO[C@H]1/C=N/O | 58.4 |
| CO[C@@H]1C[C@H](OC(F)(F)F)C[C@@H]2NCOC[C@H]21 | 28.9 |
| COC(=O)CN(C)[C@@H]1CCC[C@H]1OC(F)(F)F | 21.3 |
| OC[C@@]12CCCC[C@H]1N[C@H](OC(F)(F)F)OC2 | 15.9 |
| COC(=O)[C@@H]1CO[C@H](CN)C[C@@H](C(F)(F)F)C1 | 15.4 |
| CCO[C@@H]1CCC[C@@H](OC(F)(F)F)[C@@H]1C(N)=O | 0.0 |

C18H26N2O2 (±0.9 kcal/mol)

| isomer | enthalpy above the lowest of these (kcal/mol) |
| --- | --- |
| C=C[C@@H]1C[C@H](CNc2ccncc2)C[C@@H](C(=O)COCC)C1 | 21.6 |
| C[C@@]1(N[C@H]2CC[C@H](CC(=O)c3ccccc3)CN2)CCOC1 | 10.3 |
| O[C@@H](c1ccc2c(n1)CCCCC2)[C@@H]1CO[C@@H]2CCN[C@@H]2C1 | 0.0 |

C7H12S (±0.18 kcal/mol)

| isomer | enthalpy above the lowest of these (kcal/mol) |
| --- | --- |
| C/C=C(/SC)C1CC1 | 1.1 |
| C/C=C(\SC)C1CC1 | 0.0 |